## Bond lengths and angles, calculated (isolated molecules, atoms numbered as in the SMILES, hydrogens last)

### CN(C)[C@@H]1CC[C@H](OCSc2ccc(C(=O)O)c(S)n2)CC1

bond	length (Å)
C1-N2	1.456
N2-C3	1.456
N2-C4	1.468
C4-C5	1.542
C5-C6	1.523
C6-C7	1.522
C7-O8	1.433
O8-C9	1.389
C9-S10	1.828
S10-C11	1.755
C11:C12	1.403
C12:C13	1.373
C13:C14	1.405
C14-C15	1.473
C15=O16	1.212
C15-O17	1.349
C14:C18	1.407
C18-S19	1.749
C18:N20	1.341
C7-C21	1.530
C21-C22	1.522
C22-C4	1.534
N20:C11	1.324

angle	value (degrees)
C1-N2-C3	107.5
C1-N2-C4	110.8
C3-N2-C4	112.0
N2-C4-C5	110.7
N2-C4-C22	111.5
C5-C4-C22	109.5
C4-C5-C6	111.5
C5-C6-C7	110.4
C6-C7-O8	105.9
C6-C7-C21	110.8
O8-C7-C21	111.8
C7-O8-C9	115.2
O8-C9-S10	114.2
C9-S10-C11	103.3

### BrC1=C[C@H]1Cc1ccccc1

bond	length (Å)
Br1-C2	1.845
C2=C3	1.292
C3-C4	1.528
C4-C5	1.524
C5-C6	1.501
C6:C7	1.394
C7:C8	1.391
C8:C9	1.391
C9:C10	1.390
C10:C11	1.390
C4-C2	1.485
C11:C6	1.394

angle	value (degrees)
Br1-C2-C3	148.3
Br1-C2-C4	145.3
C3-C2-C4	66.4
C2-C3-C4	62.9
C3-C4-C5	121.9
C3-C4-C2	50.8
C5-C4-C2	122.3
C4-C5-C6	113.3
C5-C6-C7	120.6
C5-C6-C11	120.7
C7-C6-C11	118.6
C6-C7-C8	120.8
C7-C8-C9	120.0
C8-C9-C10	119.6